# Bonds broken and formed, computed (isolated molecules, 298.15 K, bond dissociation enthalpies in kcal/mol, from a machine-learned potential, ±0.5 kcal/mol)

CN(C)C1CO1 + ClCl → Cl + CN(CCl)C1CO1
Broken: H-C in CN(C)C1CO1 93.0, Cl-Cl in ClCl 57.8
Formed: H-Cl in Cl 103.0, C-Cl in CN(CCl)C1CO1 81.4
ΔH = 150.8 - 184.4 = -33.6 kcal/mol